Geometry, calculated (gas phase, Å, at the energy minimum)

**CN(C)c1ccc(-c2ccccc2)cn1, C13H14N2**

Rotational constants (GHz): 2.206, 0.265, 0.243

29
CN(C)c1ccc(-c2ccccc2)cn1 C13H14N2
C -2.862 0.297 -3.149
N -1.425 0.104 -3.095
C -0.666 0.626 -4.211
C -0.822 0.054 -1.860
C 0.574 0.191 -1.712
C 1.120 0.087 -0.450
C 0.302 -0.137 0.661
C 0.844 -0.254 2.027
C 2.049 -0.924 2.260
C 2.564 -1.038 3.545
C 1.880 -0.486 4.624
C 0.681 0.182 4.406
C 0.169 0.300 3.119
C -1.061 -0.244 0.403
N -1.620 -0.149 -0.804
H -3.346 -0.370 -2.445
H -3.201 0.070 -4.157
H -3.150 1.323 -2.899
H 0.216 0.017 -4.400
H -0.346 1.662 -4.054
H -1.290 0.589 -5.099
H 1.212 0.383 -2.559
H 2.188 0.206 -0.319
H 2.572 -1.379 1.429
H 3.493 -1.566 3.705
H 2.280 -0.576 5.624
H 0.147 0.622 5.236
H -0.751 0.844 2.955
H -1.749 -0.433 1.218

**O=C(/C=C/C1CCC1)OCc1ccc(Cl)cc1, C14H15ClO2**

Rotational constants (GHz): 0.794, 0.142, 0.129

32
O=C(/C=C/C1CCC1)OCc1ccc(Cl)cc1 C14H15ClO2
O 1.231 -0.373 1.285
C 0.053 -0.573 1.113
C -0.538 -1.355 0.010
C 0.242 -1.875 -0.942
C -0.241 -2.650 -2.108
C 0.439 -4.008 -2.425
C 0.328 -3.667 -3.926
C 0.195 -2.184 -3.523
O -0.912 -0.096 1.925
C -0.451 0.744 3.004
C -0.255 2.159 2.545
C -1.348 3.019 2.452
C -1.194 4.323 2.000
C 0.074 4.764 1.646
Cl 0.280 6.389 1.083
C 1.179 3.929 1.736
C 1.007 2.625 2.183
H -1.613 -1.470 0.002
H 1.312 -1.709 -0.865
H -1.324 -2.770 -2.070
H -0.043 -4.909 -2.055
H 1.478 -3.996 -2.095
H -0.601 -4.046 -4.349
H 1.154 -3.947 -4.574
H -0.493 -1.550 -4.077
H 1.171 -1.699 -3.477
H -1.241 0.682 3.747
H 0.470 0.330 3.406
H -2.332 2.666 2.732
H -2.037 4.993 1.927
H 2.155 4.297 1.455
H 1.854 1.956 2.236